## Bond dissociation enthalpies of SC1CCCCC1S, computed (isolated molecules, 298.15 K, ±1.9 kJ/mol)

bond: radicals formed; bond dissociation enthalpy (kJ/mol)
- C-H: SC1[CH]CCCC1S + hydrogen atom ([H]); 417
- C-H: SC1C[CH]CCC1S + hydrogen atom ([H]); 415
- C-H: S[C]1CCCCC1S + hydrogen atom ([H]); 389
- S-H: [S]C1CCCCC1S + hydrogen atom ([H]); 365
- C-S: sulfanyl radical ([SH]) + SC1[CH]CCCC1; 311